Reaction enthalpies from bond strengths, computed (isolated molecules, 298.15 K, bond dissociation enthalpies in kJ/mol, ±2 kJ/mol)

NCCC=CO + methane, C -> CC(=CO)CCN + hydrogen, [H][H]: ΔH 47.1 kJ/mol
  broken: C-H in NCCC=CO 461.2, C-H in methane, C 438.0
  formed: C-C in CC(=CO)CCN 416.7, H-H in hydrogen, [H][H] 435.4

C=CC(CF)N=C=O + chloromethane, CCl -> propene, C=CC + O=C=NC(Cl)CF: ΔH 4.8 kJ/mol
  broken: C-C in C=CC(CF)N=C=O 395.5, C-Cl in chloromethane, CCl 349.7
  formed: C-C in propene, C=CC 423.0, C-Cl in O=C=NC(Cl)CF 317.4

CC(=O)CC(=N)C(=O)O + hydrogen sulfide, S -> methanethiol, CS + N=C(CC=O)C(=O)O: ΔH 49.1 kJ/mol
  broken: C-C in CC(=O)CC(=N)C(=O)O 357.4, S-H in hydrogen sulfide, S 380.5
  formed: C-S in methanethiol, CS 311.1, C-H in N=C(CC=O)C(=O)O 377.7